Au4 clusters (±0.5 kcal/mol), calculated

isomer  shape  neighbours per atom  mean bond (Å)  relative energy (kcal/mol)
A       flat   2.5                  2.62           0
B       flat   2.0                  2.58           5
C       flat   2.0                  2.58           8
D       flat   1.5                  2.50           19

Isomer A (Å):
atom,x,y,z
Au,1.177,0.072,-0.410
Au,1.866,2.246,-1.614
Au,1.829,-0.019,-2.961
Au,1.212,2.336,0.937

Isomer B (Å):
Au -1.838 0.522 -2.036
Au 2.796 1.697 -0.660
Au -1.227 -1.158 -0.233
Au 0.546 0.668 -0.919

Isomer C (Å):
4
Au4
Au      0.953     -0.441      1.870
Au      0.397      0.878     -0.195
Au     -1.220      2.451     -1.578
Au     -1.852      1.629      0.791